# Calculated geometry and vibrations of O=C(N[C@@H]1C[C@@H]2CCC[C@@H]2CS1)c1ccsn1, C12H16N2OS2 (gas phase, Å, at the energy minimum)

33
C12H16N2OS2
O -1.759 -2.913 -0.275
C -2.192 -1.846 0.123
N -1.481 -0.695 0.186
C -0.143 -0.587 -0.323
C 0.757 0.157 0.648
C 2.219 0.218 0.205
C 3.009 1.184 1.089
C 2.685 2.581 0.520
C 2.255 2.346 -0.947
C 2.418 0.839 -1.184
C 1.553 0.250 -2.289
S -0.219 0.273 -1.930
C -3.598 -1.720 0.617
C -4.502 -2.808 0.667
C -5.706 -2.385 1.159
S -5.615 -0.724 1.505
N -4.057 -0.551 1.032
H -1.975 0.133 0.480
H 0.213 -1.604 -0.493
H 0.706 -0.346 1.617
H 0.359 1.167 0.783
H 2.632 -0.793 0.239
H 2.756 1.090 2.145
H 4.075 0.976 0.987
H 1.879 3.049 1.084
H 3.544 3.245 0.593
H 2.853 2.922 -1.652
H 1.214 2.630 -1.097
H 3.459 0.646 -1.464
H 1.672 0.814 -3.215
H 1.847 -0.781 -2.492
H -4.253 -3.809 0.357
H -6.603 -2.959 1.325

Vibrational wavenumbers, cm⁻¹: 22, 31, 41, 68, 95, 114, 160, 160, 180, 234, 282, 294, 304, 338, 386, 415, 462, 487, 529, 567, 591, 619, 620, 659, 667, 694, 729, 752, 797, 806, 811, 821, 858, 862, 870, 893, 907, 922, 964, 973, 986, 1016, 1028, 1052, 1077, 1087, 1096, 1109, 1117, 1169, 1192, 1198, 1226, 1240, 1246, 1270, 1283, 1288, 1306, 1314, 1324, 1327, 1337, 1360, 1364, 1382, 1394, 1410, 1449, 1470, 1482, 1495, 1502, 1524, 1524, 1570, 1745, 3007, 3021, 3035, 3041, 3049, 3055, 3066, 3068, 3086, 3089, 3094, 3098, 3117, 3241, 3258, 3594
Zero-point energy: 710.9 kJ/mol
Entropy at 298.15 K (vibrations below 60 cm^-1 counted as 60): 528.3 J/(mol K)
Rotational constants (GHz): 0.958, 0.164, 0.157